**Computed isomers of C6H9NOS (gas phase, 298.15 K, machine-learned potential, ±0.8 kJ/mol)**

isomer: ΔH relative to the lowest isomer listed (kJ/mol)
- C=C[C@H](S)N/C=C\C=O: 0
- C=C[C@H](S)N/C=C/C=O: 12